## Bond lengths and angles of N#Cc1cccc2ccc(N)cc12 (calculated, gas phase, atoms numbered as in the SMILES, hydrogens last)

{"bond": "N1#C2", "length_angstrom": 1.159}
{"bond": "C2-C3", "length_angstrom": 1.433}
{"bond": "C3:C4", "length_angstrom": 1.379}
{"bond": "C4:C5", "length_angstrom": 1.406}
{"bond": "C5:C6", "length_angstrom": 1.373}
{"bond": "C6:C7", "length_angstrom": 1.412}
{"bond": "C7:C8", "length_angstrom": 1.417}
{"bond": "C8:C9", "length_angstrom": 1.366}
{"bond": "C9:C10", "length_angstrom": 1.420}
{"bond": "C10-N11", "length_angstrom": 1.388}
{"bond": "C10:C12", "length_angstrom": 1.377}
{"bond": "C12:C13", "length_angstrom": 1.411}
{"bond": "C13:C3", "length_angstrom": 1.426}
{"bond": "C13:C7", "length_angstrom": 1.419}
{"bond": "C4-H14", "length_angstrom": 1.080}
{"bond": "C5-H15", "length_angstrom": 1.080}
{"bond": "C6-H16", "length_angstrom": 1.082}
{"bond": "C8-H17", "length_angstrom": 1.082}
{"bond": "C9-H18", "length_angstrom": 1.082}
{"bond": "N11-H19", "length_angstrom": 1.006}
{"bond": "N11-H20", "length_angstrom": 1.005}
{"bond": "C12-H21", "length_angstrom": 1.083}

{"angle": "N1-C2-C3", "value_degrees": 178.6}
{"angle": "C2-C3-C4", "value_degrees": 119.7}
{"angle": "C2-C3-C13", "value_degrees": 119.1}
{"angle": "C4-C3-C13", "value_degrees": 121.2}
{"angle": "C3-C4-C5", "value_degrees": 120.3}
{"angle": "C4-C5-C6", "value_degrees": 119.8}
{"angle": "C5-C6-C7", "value_degrees": 121.1}
{"angle": "C6-C7-C8", "value_degrees": 121.9}
{"angle": "C6-C7-C13", "value_degrees": 119.9}
{"angle": "C8-C7-C13", "value_degrees": 118.2}
{"angle": "C7-C8-C9", "value_degrees": 121.0}
{"angle": "C8-C9-C10", "value_degrees": 120.7}
{"angle": "C9-C10-N11", "value_degrees": 118.9}
{"angle": "C9-C10-C12", "value_degrees": 119.5}